Computed electron affinities of radicals (gas phase, 298.15 K, machine-learned potential, ±0.5 kcal/mol)

radical: anion; electron affinity (kcal/mol)
[S]C=CC=Cc1ccco1: [S-]C=CC=Cc1ccco1; 53.5
C#CC=CC=N[CH]C#N: C#CC=CC=N[CH-]C#N; 53.5
[C]#CC=CC=N: [C-]#CC=CC=N; 80.9
[C]#CC=CC=NCC#N: [C-]#CC=CC=NCC#N; 87.2
[C]#CC=CC=NC=O: [C-]#CC=CC=NC=O; 91.9